Computed bonds broken and formed (isolated molecules, 298.15 K, bond dissociation enthalpies in kJ/mol, from a machine-learned potential, ±3 kJ/mol):

COC(=O)c1cc(Cl)nc(C2CC2)c1 + CCl → C + COC(=O)c1cc(C2CC2)nc(Cl)c1Cl: ΔH 11.1 kJ/mol
  broken: H-C in COC(=O)c1cc(Cl)nc(C2CC2)c1 485.8, C-Cl in CCl 349.7
  formed: H-C in C 438.0, C-Cl in COC(=O)c1cc(C2CC2)nc(Cl)c1Cl 386.4